Interaction energies, computed (isolated molecules, molecules kept rigid in the shapes that they have in contact, zero with the same shapes far apart, ±0.4 kJ/mol):

[NH4+] and C=C, H···C:

distance (Å): energy (kJ/mol)
1.82: -32
2.02: -46
2.22: -49
2.42: -47
2.62: -43
2.92: -35
3.22: -28
3.72: -19
4.22: -13
5.22: -7
6.22: -4
8.22: -2

[OH3+] and FF, H···F:

1.29: 6
1.49: -20
1.69: -25
1.89: -22
2.09: -18
2.39: -13
2.69: -9
3.19: -5
3.69: -3
4.69: -1
5.69: -1
7.69: 0

CC(C)C#[N+][O-] and O, N···O:

2.49: -10
2.69: -24
2.89: -27
3.09: -25
3.29: -22
3.59: -18
3.89: -14
4.39: -9
4.89: -6
5.89: -3
6.89: -2
8.89: -1

NC(N)=[NH2+] and CN(C)C, H···N:

1.30: -49
1.50: -87
1.70: -95
1.90: -90
2.10: -81
2.40: -65
2.70: -52
3.20: -35
3.70: -25
4.70: -14
5.70: -8
7.70: -4

CC(=S)CC#N and c1cc[nH]c1, N···N:

2.73: -19
2.93: -30
3.13: -32
3.33: -31
3.53: -28
3.83: -22
4.13: -17
4.63: -11
5.13: -7
6.13: -3
7.13: -1
9.13: 0

CCO and CBr, H···Br:

2.26: -8
2.46: -16
2.66: -18
2.86: -17
3.06: -15
3.36: -11
3.66: -8
4.16: -5
4.66: -3
5.66: -1
6.66: -1
8.66: 0